## Tautomers (computed, isolated molecules, 298.15 K, from a machine-learned potential, ±1.7 kJ/mol)

tautomer A: tautomer B, ΔH (A to B) (kJ/mol), ΔG (A to B) (kJ/mol)
CC(O)=CC#CCN: CC(=O)CC#CCN, -10, -13
C=C(O)CC#CCN: CC(=O)CC#CCN, -46, -49
C=C(O)NCC#CCN: CC(=O)NCC#CCN, -102, -106
CC(O)=NCC#CCN: CC(=O)NCC#CCN, -54, -56
CC(O)=NCC#CCS: CC(=O)NCC#CCS, -52, -56
C=C(O)NCC#CCS: CC(=O)NCC#CCS, -102, -107
C=C(O)OCC#CCS: CC(=O)OCC#CCS, -108, -111
CCC#CC=CO: CCC#CCC=O, -5, -8
CCC#CC=[N+]([O-])O: CCC#CC[N+](=O)[O-], -29, -29
CCCC#CC=C(O)O: CCCC#CCC(=O)O, -70, -70
C=C(O)CC#CCCC: CCCC#CCC(C)=O, -47, -49
CCCC#CC=C(C)O: CCCC#CCC(C)=O, -11, -13
CCCC#CC=[N+]([O-])O: CCCC#CC[N+](=O)[O-], -28, -29
COC(O)=CC#CCN: COC(=O)CC#CCN, -78, -78
COC(O)=CC#CCO: COC(=O)CC#CCO, -70, -73
COC(O)=CC#CCS: COC(=O)CC#CCS, -71, -74